## Reaction energies, computed (isolated molecules, 298.15 K, machine-learned potential, ±0.9 kcal/mol)

| reaction | type | heat of reaction (kcal/mol) | Gibbs energy of reaction (kcal/mol) |
| --- | --- | --- | --- |
| COc1ccc(C#CCCC#N)cc1 + ClCl (chlorine) = COc1ccc(C#CCC(Cl)C#N)cc1 + Cl (hydrogen chloride) | chlorination of a saturated carbon | -23.7 | -22.7 |
| COc1ccc(C#CCCC#N)cc1 + O (water) = COc1ccc(C#CCCC(N)=O)cc1 | addition of water to the C≡N bond | -17.8 | -6.0 |
| COc1ccc(C#CCCC#N)cc1 + ClCl (chlorine) = N#CCCC#Cc1ccc(OCCl)cc1 + Cl (hydrogen chloride) | chlorination of a saturated carbon | -29.8 | -29.0 |
| COc1ccc(C#CCCC#N)cc1 + [H][H] (hydrogen) = COc1ccc(C=CCCC#N)cc1 | hydrogenation of the C#C bond to C=C | -39.6 | -30.5 |
| COc1ccc(C#CCCC#N)cc1 + ClCl (chlorine) = COc1ccc(C#CCCC#N)c(Cl)c1 + Cl (hydrogen chloride) | chlorination of the aromatic ring | -28.8 | -28.1 |
| COc1ccc(C#CCCC#N)cc1 + C (methane) = CC#N (acetonitrile) + CCC#Cc1ccc(OC)cc1 | exchange of groups with methane | 1.3 | -0.2 |
| COc1ccc(C#CCCC#N)cc1 + O[N+](=O)[O-] (nitric acid) = COc1ccc(C#CCCC#N)cc1[N+](=O)[O-] + O (water) | nitration of the aromatic ring with nitric acid | -23.9 | -22.3 |
| COc1ccc(C#CCCC#N)cc1 + O[N+](=O)[O-] (nitric acid) = COc1ccc(C#CCCC#N)c([N+](=O)[O-])c1 + O (water) | nitration of the aromatic ring with nitric acid | -27.0 | -25.3 |
| COc1ccc(C#CCCC(C)=O)cc1 + O[N+](=O)[O-] (nitric acid) = COc1ccc(C#CCCC(C)=O)cc1[N+](=O)[O-] + O (water) | nitration of the aromatic ring with nitric acid | -24.2 | -22.2 |
| COc1ccc(C#CCCC(C)=O)cc1 + CN (methylamine) = CN=C(C)CCC#Cc1ccc(OC)cc1 + O (water) | imine formation with methylamine | -0.3 | 1.3 |
| COc1ccc(C#CCCC(C)=O)cc1 + C#N (hydrogen cyanide) = COc1ccc(C#CCCC(C)(O)C#N)cc1 | addition of hydrogen cyanide to the carbonyl group | -10.2 | 2.1 |
| COc1ccc(C#CCCC(C)=O)cc1 + ClCl (chlorine) = COc1ccc(C#CCCC(C)=O)cc1Cl + Cl (hydrogen chloride) | chlorination of the aromatic ring | -27.4 | -26.8 |
| COc1ccc(C#CCCC(C)=O)cc1 + NO (hydroxylamine) = COc1ccc(C#CCCC(C)=NO)cc1 + O (water) | oxime formation | -10.7 | -7.9 |
| COc1ccc(C#CCCC(C)=O)cc1 + O[N+](=O)[O-] (nitric acid) = COc1ccc(C#CCCC(C)=O)c([N+](=O)[O-])c1 + O (water) | nitration of the aromatic ring with nitric acid | -27.5 | -24.9 |
| COc1ccc(C#CCCC(C)=O)cc1 + CO (methanol) = COc1ccc(C#CCCC(C)(O)OC)cc1 | addition of methanol to the carbonyl group | -10.0 | 4.9 |
| COc1ccc(C#CCCC(C)=O)cc1 + [H][H] (hydrogen) = COc1ccc(C=CCCC(C)=O)cc1 | hydrogenation of the C#C bond to C=C | -39.0 | -29.5 |
| COc1ccc(C#CCc2ccc(Cl)cc2)cc1 + C (methane) = C#Cc1ccc(OC)cc1 ((4-methoxyphenyl)acetylene) + CCc1ccc(Cl)cc1 | exchange of groups with methane | 6.0 | 3.2 |
| COc1ccc(C#CCc2ccc(Cl)cc2)cc1 + O[N+](=O)[O-] (nitric acid) = COc1ccc(C#CCc2ccc(Cl)cc2)cc1[N+](=O)[O-] + O (water) | nitration of the aromatic ring with nitric acid | -24.1 | -22.5 |
| COc1ccc(C#CCc2ccc(Cl)cc2)cc1 + ClCl (chlorine) = COc1ccc(C#CC(Cl)c2ccc(Cl)cc2)cc1 + Cl (hydrogen chloride) | chlorination of a saturated carbon | -26.3 | -25.6 |
| COc1ccc(C#CCc2ccc(Cl)cc2)cc1 + C (methane) = CC#Cc1ccc(OC)cc1 + Cc1ccc(Cl)cc1 | exchange of groups with methane | 1.7 | -2.6 |
| COc1ccc(C#CCc2ccc(Cl)cc2)cc1 + [H][H] (hydrogen) = COc1ccc(C=CCc2ccc(Cl)cc2)cc1 | hydrogenation of the C#C bond to C=C | -39.7 | -30.5 |
| COc1ccc(C#CCc2ccc(Cl)cc2)cc1 + ClCl (chlorine) = COc1ccc(C#CCc2ccc(Cl)c(Cl)c2)cc1 + Cl (hydrogen chloride) | chlorination of the aromatic ring | -26.8 | -25.9 |
| COc1ccc(C#CCc2ccc(Cl)cc2)cc1 + ClCl (chlorine) = COc1ccc(C#CCc2ccc(Cl)cc2Cl)cc1 + Cl (hydrogen chloride) | chlorination of the aromatic ring | -29.6 | -28.7 |
| COc1ccc(C#CCc2ccc(Cl)cc2)cc1 + O[N+](=O)[O-] (nitric acid) = COc1ccc(C#CCc2ccc(Cl)cc2[N+](=O)[O-])cc1 + O (water) | nitration of the aromatic ring with nitric acid | -26.8 | -24.6 |